Computed heats of reaction (gas phase, 298.15 K, ±3 kJ/mol)

{"reaction": "CN(C)N1CCOC(c2ccccc2)C1 + ClCl → CN(C)N1CCOC(c2ccc(Cl)cc2)C1 + Cl", "delta_h_kj_per_mol": -133, "gibbs_energy_of_reaction_kj_per_mol": -131}
{"reaction": "CC(=O)Oc1csc(C(C)(C)C)n1 + ClCl → CC(=O)Oc1nc(C(C)(C)C)sc1Cl + Cl", "delta_h_kj_per_mol": -98, "gibbs_energy_of_reaction_kj_per_mol": -97}
{"reaction": "N#CCC=Cc1cccc(O)c1 + Br → N#CCC(Br)Cc1cccc(O)c1", "delta_h_kj_per_mol": -65, "gibbs_energy_of_reaction_kj_per_mol": -17}
{"reaction": "O=C(O)c1cnc(Cl)nc1 + CO → COC(=O)c1cnc(Cl)nc1 + O", "delta_h_kj_per_mol": -23, "gibbs_energy_of_reaction_kj_per_mol": -18}